A molecule relaxed and distorted, computed positions (Å). Atoms in the order of the SMILES, hydrogens last

CO[C@H](Cl)CN:

6.37 eV higher:
Positions:
C1 0.29 -1.00 -1.69
O2 0.62 -0.26 -0.49
C3 -0.45 -0.12 0.23
Cl4 -1.64 1.31 -0.49
C5 -0.20 0.31 1.80
N6 0.77 1.29 1.68
H7 1.27 -1.00 -2.30
H8 -0.23 -1.69 -1.71
H9 -0.20 -0.14 -2.47
H10 -1.12 -0.94 0.06
H11 0.23 -0.83 1.85
H12 -0.94 0.37 2.18
H13 1.57 1.43 0.92
H14 0.26 2.26 1.28

Relaxed:
Positions:
C1 0.30 -0.93 -1.92
O2 0.56 -0.38 -0.64
C3 -0.55 -0.18 0.13
Cl4 -1.60 1.15 -0.55
C5 -0.13 0.19 1.54
N6 0.73 1.36 1.64
H7 1.26 -1.13 -2.38
H8 -0.25 -1.87 -1.82
H9 -0.27 -0.24 -2.53
H10 -1.21 -1.06 0.12
H11 0.41 -0.67 1.94
H12 -1.02 0.34 2.14
H13 1.54 1.23 1.06
H14 0.24 2.17 1.28